**Enthalpies of isomers, calculated (gas phase, 298.15 K)**

C9H12O3 (±0.2 kcal/mol):

isomer: enthalpy above the lowest of these (kcal/mol)
CC(=O)C/C=C\C(=O)CC(C)=O: 0.6
CC(=O)C/C=C/C(=O)CC(C)=O: 0.0

C13H20F2NOP (±0.3 kcal/mol):

C#C[C@H]1C[C@](C(F)F)([P@](C)CN)CC[C@H]1C(C)=O: 2.9
C#C[C@H]1C[C@@](C(F)F)([P@](C)CN)CC[C@H]1C(C)=O: 2.5
C#C[C@H]1C[C@@](C(F)F)([P@](C)CN)CC[C@@H]1C(C)=O: 2.3
C#C[C@H]1C[C@](C(F)F)([P@@](C)CN)CC[C@@H]1C(C)=O: 0.0

C12H12ClN (±0.6 kcal/mol):

N#Cc1ccc(C[C@H](Cl)C2CC2)cc1: 22.5
C=CC[C@H](C#N)Cc1ccc(Cl)cc1: 19.4
C=C(C)C[C@H](Cl)c1ccc(C#N)cc1: 15.6
CN(C)c1cccc2ccc(Cl)cc12: 6.0
CN(C)c1ccc2cccc(Cl)c2c1: 4.4
CCc1ccc(-c2ccc(Cl)cc2)[nH]1: 0.0

C11H10FNO3 (±0.7 kcal/mol):

C=C(CO/C=C\c1ccc(F)cc1)[N+](=O)[O-]: 116.7
NC(=O)[C@H]1COC(=O)[C@@H]1c1ccc(F)cc1: 0.0

C7H14N6O3S (±0.3 kcal/mol):

CO[C@H](NN)C(=O)N[C@](N)(SC)c1ncno1: 0.7
CO[C@H](NN)C(=O)N[C@@](N)(SC)c1ncno1: 0.0

C10H19NO3S2 (±0.3 kcal/mol):

NS(=O)(=O)[C@H]1CCCC[C@H]2OCCC[C@@]21S: 1.9
NS(=O)(=O)[C@H]1CCCC[C@H]2OCCC[C@]21S: 1.4
NS(=O)(=O)[C@H]1CCCC[C@@H]2OCCC[C@]12S: 0.7
NS(=O)(=O)[C@H]1CCCC[C@@H]2OCCC[C@@]12S: 0.0

C10H15NO (±0.2 kcal/mol):

C=C[C@H](O/C=C/CC#N)C(C)C: 0.4
C=C[C@H](O/C=C\CC#N)C(C)C: 0.0

C9H9NO3 (±0.2 kcal/mol):

COc1ccc(/C=C\[N+](=O)[O-])cc1: 5.8
COc1ccc(/C=C/[N+](=O)[O-])cc1: 0.0